Enthalpies of isomers, calculated (gas phase, 298.15 K)

C6H15BO3Si (±2 kJ/mol):

| isomer | enthalpy above the lowest of these (kJ/mol) |
| --- | --- |
| C[Si](C)(C)CC(=O)CB(O)O | 0 |
| C[Si](C)(C)[C@@H](O)/C=C/B(O)O | 113 |

C10H12O2 (±0.9 kJ/mol):

| isomer | enthalpy above the lowest of these (kJ/mol) |
| --- | --- |
| COC/C=C/C=C/c1ccco1 | 0 |
| COC/C=C\C=C\c1ccco1 | 6 |
| COC/C=C/C=C\c1ccco1 | 7 |
| COC/C=C\C=C/c1ccco1 | 15 |

C12H16N4O (±1.1 kJ/mol):

| isomer | enthalpy above the lowest of these (kJ/mol) |
| --- | --- |
| O=C(Nc1ccnnc1)N[C@@H]1CCC[C@@H]2C[C@@H]21 | 0 |
| O=C(Nc1ccnnc1)N[C@@H]1CCC[C@H]2C[C@H]21 | 5 |